Enthalpies of isomers (calculated, isolated molecules, 298.15 K)

C8H10N2O (±0.02 eV):

isomer: ΔH relative to the lowest isomer listed (eV)
- CC(=O)c1cnccc1CN: 0.000
- N=C(CO)Cc1ccncc1: 0.304
- CC(=O)N/C(=C/C#N)C1CC1: 0.748
- CC(=O)N[C@H]1C=C(CC#N)C1: 1.003
- COc1ccc(C2CC2)nn1: 1.841
- C#CCCNC(=O)[C@H](N)C#C: 2.988

C6H11NS2 (±0.008 eV):

- C=C[C@H](N)S/C=C\SC: 0.000
- C=C[C@H](N)S/C=C/SC: 0.058